**Bond strengths, calculated (gas phase, 298.15 K, ±2 kJ/mol)**

NCc1ccc2c(Cl)c[nH]c2c1:

{"bond": "C-N", "radicals_formed": "[NH2] + [CH2]c1ccc2c(Cl)c[nH]c2c1", "bond_dissociation_enthalpy_kj_per_mol": 303.9}
{"bond": "C-H", "radicals_formed": "N[CH]c1ccc2c(Cl)c[nH]c2c1 + [H]", "bond_dissociation_enthalpy_kj_per_mol": 334.8}
{"bond": "N-H", "radicals_formed": "NCc1ccc2c(c1)[N]C=C2Cl + [H]", "bond_dissociation_enthalpy_kj_per_mol": 370.3}
{"bond": "C-C", "radicals_formed": "[CH2]N + Clc1c[nH]c2c[c]ccc12", "bond_dissociation_enthalpy_kj_per_mol": 400.5}
{"bond": "N-H", "radicals_formed": "[NH]Cc1ccc2c(Cl)c[nH]c2c1 + [H]", "bond_dissociation_enthalpy_kj_per_mol": 416.9}
{"bond": "C-Cl", "radicals_formed": "NCc1ccc2[c]c[nH]c2c1 + [Cl]", "bond_dissociation_enthalpy_kj_per_mol": 427.1}
{"bond": "C-H", "radicals_formed": "NCc1[c]cc2c(Cl)c[nH]c2c1 + [H]", "bond_dissociation_enthalpy_kj_per_mol": 473.0}
{"bond": "C-H", "radicals_formed": "NCc1[c]c2[nH]cc(Cl)c2cc1 + [H]", "bond_dissociation_enthalpy_kj_per_mol": 476.1}
{"bond": "C-H", "radicals_formed": "NCc1c[c]c2c(Cl)c[nH]c2c1 + [H]", "bond_dissociation_enthalpy_kj_per_mol": 477.0}
{"bond": "C-H", "radicals_formed": "NCc1ccc2c(Cl)[c][nH]c2c1 + [H]", "bond_dissociation_enthalpy_kj_per_mol": 505.2}

FCC1=CC(Oc2ccccc2)C1:

{"bond": "C-O", "radicals_formed": "FCC1=C[CH]C1 + [O]c1ccccc1", "bond_dissociation_enthalpy_kj_per_mol": 249.6}
{"bond": "C-H", "radicals_formed": "F[CH]C1=CC(Oc2ccccc2)C1 + [H]", "bond_dissociation_enthalpy_kj_per_mol": 355.1}
{"bond": "C-H", "radicals_formed": "FCC1=C[C](Oc2ccccc2)C1 + [H]", "bond_dissociation_enthalpy_kj_per_mol": 373.0}
{"bond": "C-H", "radicals_formed": "FCC1=CC(Oc2ccccc2)[CH]1 + [H]", "bond_dissociation_enthalpy_kj_per_mol": 388.2}
{"bond": "C-F", "radicals_formed": "[F] + [CH2]C1=CC(Oc2ccccc2)C1", "bond_dissociation_enthalpy_kj_per_mol": 402.3}
{"bond": "C-O", "radicals_formed": "[O]C1C=C(CF)C1 + [c]1ccccc1", "bond_dissociation_enthalpy_kj_per_mol": 424.3}
{"bond": "C-C", "radicals_formed": "[CH2]F + [C]1=CC(Oc2ccccc2)C1", "bond_dissociation_enthalpy_kj_per_mol": 437.4}
{"bond": "C-H", "radicals_formed": "FCC1=CC(Oc2c[c]ccc2)C1 + [H]", "bond_dissociation_enthalpy_kj_per_mol": 470.4}
{"bond": "C-H", "radicals_formed": "FCC1=CC(Oc2[c]cccc2)C1 + [H]", "bond_dissociation_enthalpy_kj_per_mol": 471.2}
{"bond": "C-H", "radicals_formed": "FCC1=[C]C(Oc2ccccc2)C1 + [H]", "bond_dissociation_enthalpy_kj_per_mol": 472.0}
{"bond": "C-H", "radicals_formed": "FCC1=CC(Oc2cc[c]cc2)C1 + [H]", "bond_dissociation_enthalpy_kj_per_mol": 475.7}